## Computed effects of one substituent (gas phase, 298.15 K, ±0.6 kcal/mol)

### Addition of bromine to the C=C bond with BrBr

substituent	molecule	product	reaction enthalpy (kcal/mol)
cyanomethyl	C=CC(O)OC(=O)CCC#N	N#CCCC(=O)OC(O)C(Br)CBr	-27.5
acetamido	C=CC(O)OC(=O)CNC(C)=O	CC(=O)NCC(=O)OC(O)C(Br)CBr	-27.9
formyl	C=CC(O)OC(=O)CC=O	O=CCC(=O)OC(O)C(Br)CBr	-27.8
H	C=CC(O)OC(C)=O	CC(=O)OC(O)C(Br)CBr	-28.2
4-nitrophenyl	C=CC(O)OC(=O)Cc1ccc([N+](=O)[O-])cc1	O=C(Cc1ccc([N+](=O)[O-])cc1)OC(O)C(Br)CBr	-28.3
aminomethyl	C=CC(O)OC(=O)CCN	NCCC(=O)OC(O)C(Br)CBr	-27.8

### Deprotonation enthalpy

substituent	molecule	product	deprotonation enthalpy (kcal/mol)
methoxy	COc1cccc(C(=O)CCO)c1	COc1cccc(C(=O)[CH-]CO)c1	352.2
dimethylamino	CN(C)c1cccc(C(=O)CCO)c1	CN(C)c1cccc(C(=O)[CH-]CO)c1	354.5
amino	Nc1cccc(C(=O)CCO)c1	Nc1cccc(C(=O)[CH-]CO)c1	354.0
acetamido	CC(=O)Nc1cccc(C(=O)CCO)c1	CC(=O)Nc1cccc(C(=O)[CH-]CO)c1	349.4
H	O=C(CCO)c1ccccc1	O=C([CH-]CO)c1ccccc1	352.8
carbamoyl	NC(=O)c1cccc(C(=O)CCO)c1	NC(=O)c1cccc(C(=O)[CH-]CO)c1	346.4
ethyl	CCc1cccc(C(=O)CCO)c1	CCc1cccc(C(=O)[CH-]CO)c1	353.4
nitro	O=C(CCO)c1cccc([N+](=O)[O-])c1	O=C([CH-]CO)c1cccc([N+](=O)[O-])c1	342.7
chloro	O=C(CCO)c1cccc(Cl)c1	O=C([CH-]CO)c1cccc(Cl)c1	348.1
bromo	O=C(CCO)c1cccc(Br)c1	O=C([CH-]CO)c1cccc(Br)c1	347.7
carboxy	O=C(O)c1cccc(C(=O)CCO)c1	O=C(O)c1cccc(C(=O)[CH-]CO)c1	347.8
hydroxymethyl	O=C(CCO)c1cccc(CO)c1	O=C([CH-]CO)c1cccc(CO)c1	350.0

### Hydration of the carbonyl group with O

substituent	molecule	product	reaction enthalpy (kcal/mol)
difluoromethyl	O=C(CCO)CC(F)F	OCCC(O)(O)CC(F)F	-8.0
cyanomethyl	N#CCCC(=O)CCO	N#CCCC(O)(O)CCO	-5.9
2-thienyl	O=C(CCO)Cc1cccs1	OCCC(O)(O)Cc1cccs1	-6.9
trifluoromethyl	O=C(CCO)CC(F)(F)F	OCCC(O)(O)CC(F)(F)F	-7.0
H	CC(=O)CCO	CC(O)(O)CCO	-5.4
isopropyl	CC(C)CC(=O)CCO	CC(C)CC(O)(O)CCO	-2.9
methylsulfinyl	CS(=O)CC(=O)CCO	CS(=O)CC(O)(O)CCO	-6.7
dihydroxyboryl	O=C(CCO)CB(O)O	OCCC(O)(O)CB(O)O	-4.1
vinyl	C=CCC(=O)CCO	C=CCC(O)(O)CCO	-6.4
fluoro	O=C(CF)CCO	OCCC(O)(O)CF	-7.5
4-cyanophenyl	N#Cc1ccc(CC(=O)CCO)cc1	N#Cc1ccc(CC(O)(O)CCO)cc1	-7.7
bromo	O=C(CBr)CCO	OCCC(O)(O)CBr	-8.1